Conformers, computed (isolated molecules, atoms numbered as in the SMILES, hydrogens last, ±0.4 kJ/mol)

C[Si](C)(C)C[C@@H](N)c1ccc(Cl)cc1:

conformer: shape | energy above the lowest (kJ/mol)
- 1: C1-Si2-C5-C6 -167°; Si2-C5-C6-N7 -178°; C5-C6-N7-H27 -175°; C5-C6-C8-C9 -66° | 0.0
- 2: C1-Si2-C5-C6 -47°; Si2-C5-C6-N7 173°; C5-C6-N7-H27 174°; C5-C6-C8-C9 118° | 3.0
- 3: C1-Si2-C5-C6 -73°; Si2-C5-C6-N7 -67°; C5-C6-N7-H27 -170°; C5-C6-C8-C9 72° | 5.3
- 4: C1-Si2-C5-C6 68°; Si2-C5-C6-N7 77°; C5-C6-N7-H27 -178°; C5-C6-C8-C9 101° | 6.5
- 5: C1-Si2-C5-C6 75°; Si2-C5-C6-N7 176°; C5-C6-N7-H27 67°; C5-C6-C8-C9 -58° | 8.1

NC[C@@H]1CC[C@@H]1C(=O)O:

- 1: H10-N1-C2-C3 62°; N1-C2-C3-C4 167°; C5-C6-C7-O8 16°; C6-C7-O9-H20 14°; hydrogen bond O9-H···N1 1.83 Å | 0.0
- 2: H10-N1-C2-C3 67°; N1-C2-C3-C4 180°; C5-C6-C7-O8 44°; C6-C7-O9-H20 15°; hydrogen bond O9-H···N1 1.75 Å | 6.2
- 3: H10-N1-C2-C3 72°; N1-C2-C3-C4 172°; C5-C6-C7-O8 -24°; C6-C7-O9-H20 176° | 8.1
- 4: H10-N1-C2-C3 77°; N1-C2-C3-C4 39°; C5-C6-C7-O8 -22°; C6-C7-O9-H20 177°; hydrogen bond N1-H···O8 2.19 Å | 9.3
- 5: H10-N1-C2-C3 177°; N1-C2-C3-C4 49°; C5-C6-C7-O8 123°; C6-C7-O9-H20 -8°; hydrogen bond O9-H···N1 1.76 Å | 9.5

CS[C@@H]1CC[C@@H](F)SC1:

- 1: C1-S2-C3-C4 -168°; S2 on C3 equatorial; F7 on C6 equatorial | 0.0
- 2: C1-S2-C3-C4 -71°; S2 on C3 equatorial; F7 on C6 equatorial | 2.9
- 3: C1-S2-C3-C4 61°; S2 on C3 equatorial; F7 on C6 equatorial | 4.5
- 4: C1-S2-C3-C4 -62° | 6.9
- 5: C1-S2-C3-C4 -164° | 8.9